## Calculated bonds broken and formed (gas phase, 298.15 K, bond dissociation enthalpies in kJ/mol, from a machine-learned potential, ±2 kJ/mol)

N#CC(N)CC1CO1 + O → N#CC(N)O + CC1CO1
Broken: C-C in N#CC(N)CC1CO1 302.9, O-H in O 496.4
Formed: C-O in N#CC(N)O 336.9, C-H in CC1CO1 417.1
ΔH = 799.3 - 754.0 = 45.3 kJ/mol

NCc1ccnc(C(=O)O)c1 + CCl → Cc1ccnc(C(=O)O)c1 + NCCl
Broken: C-C in NCc1ccnc(C(=O)O)c1 404.6, C-Cl in CCl 349.7
Formed: C-C in Cc1ccnc(C(=O)O)c1 437.7, C-Cl in NCCl 342.8
ΔH = 754.3 - 780.5 = -26.2 kJ/mol